Conformers (calculated, gas phase, atoms numbered as in the SMILES, hydrogens last, ±0.1 kcal/mol):

**Cc1cc(CO[C@H]2CCSC[C@@H]3CCCC[C@@H]32)cnn1**

conformer	shape	ΔE (kcal/mol)
1	C3-C4-C5-O6 62°; C4-C5-O6-C7 74°; C5-O6-C7-C8 86°; C11 on C12 equatorial; C7 on C17 axial	0.00
2	C3-C4-C5-O6 -14°; C4-C5-O6-C7 172°; C5-O6-C7-C8 81°; C11 on C12 axial; C7 on C17 equatorial	1.52
3	C3-C4-C5-O6 126°; C4-C5-O6-C7 167°; C5-O6-C7-C8 78°; C11 on C12 equatorial; C7 on C17 axial	1.92
4	C3-C4-C5-O6 -31°; C4-C5-O6-C7 -75°; C5-O6-C7-C8 146°; C11 on C12 axial; C7 on C17 equatorial	2.23
5	C3-C4-C5-O6 -15°; C4-C5-O6-C7 -105°; C5-O6-C7-C8 73°; C11 on C12 axial; C7 on C17 equatorial	2.41

**CCN(C)C1(/C=N/O)CCOCC1**

conformer	shape	ΔE (kcal/mol)
1	C1-C2-N3-C4 -80°; C2-N3-C5-C6 55°; N3-C5-C6-N7 102°; C6-N7-O8-H23 -179°; N3 on C5 equatorial; C6 on C5 axial	0.00
2	C1-C2-N3-C4 68°; C2-N3-C5-C6 78°; N3-C5-C6-N7 -119°; C6-N7-O8-H23 179°; N3 on C5 equatorial; C6 on C5 axial	1.66
3	C1-C2-N3-C4 -49°; C2-N3-C5-C6 66°; N3-C5-C6-N7 -117°; C6-N7-O8-H23 -180°; N3 on C5 equatorial; C6 on C5 axial	2.25
4	C1-C2-N3-C4 168°; C2-N3-C5-C6 80°; N3-C5-C6-N7 -130°; C6-N7-O8-H23 -180°; N3 on C5 equatorial; C6 on C5 axial	2.98
5	C1-C2-N3-C4 -79°; C2-N3-C5-C6 -64°; N3-C5-C6-N7 -93°; C6-N7-O8-H23 180°; N3 on C5 equatorial; C6 on C5 axial	3.36